Calculated positions (Å), displacements from the relaxed shape (Å), forces (eV/Å, ±0.009) and work on the way back, half of force times distance (eV), distorted molecules. Atoms in the order of the SMILES, hydrogens last

O=C1OC[C@@H](C(F)(F)F)[C@@H]1c1ccco1:

Positions:
O1 -1.97 1.69 1.35
C2 -0.87 1.12 1.25
O3 0.34 1.51 1.78
C4 1.39 0.66 1.41
C5 0.74 -0.66 0.91
C6 0.66 -1.68 2.02
F7 -0.09 -1.20 3.06
F8 -0.02 -2.79 1.57
F9 1.84 -1.98 2.47
C10 -0.62 -0.22 0.44
C11 -0.63 0.14 -0.99
C12 -1.04 1.24 -1.69
C13 -0.84 0.92 -3.10
C14 -0.25 -0.28 -3.12
O15 -0.14 -0.80 -1.88
H16 2.04 0.54 2.28
H17 1.97 1.14 0.60
H18 1.33 -1.07 0.12
H19 -1.42 -0.89 0.65
H20 -1.54 2.11 -1.30
H21 -1.06 1.53 -3.98
H22 0.08 -0.95 -3.89

Displacements:
O1 -0.07 0.02 -0.04
C2 0.00 0.03 0.01
O3 0.04 -0.01 0.00
C4 0.00 0.00 0.01
C5 -0.02 -0.02 0.00
C6 0.00 -0.01 0.01
F7 -0.05 0.01 0.00
F8 -0.07 -0.01 -0.02
F9 -0.03 0.03 0.01
C10 0.00 -0.03 0.00
C11 0.01 -0.01 0.02
C12 0.04 0.01 0.03
C13 0.00 0.00 0.00
C14 0.02 0.03 0.00
O15 0.00 0.00 -0.03
H16 0.02 0.01 0.01
H17 0.02 -0.01 -0.01
H18 -0.01 0.03 0.01
H19 -0.01 0.02 -0.02
H20 -0.01 0.00 0.00
H21 -0.01 -0.01 -0.03
H22 0.00 0.00 0.01

Forces:
O1 3.81 -1.33 0.09
C2 -1.96 -0.03 -0.45
O3 -1.98 0.87 0.03
C4 0.36 -0.50 -0.38
C5 0.33 0.26 0.68
C6 -2.26 0.35 -0.63
F7 0.53 -0.32 -0.35
F8 1.21 0.78 0.63
F9 0.56 -0.80 0.35
C10 -0.19 1.82 0.73
C11 0.17 0.38 -1.78
C12 -0.05 -0.90 -0.73
C13 -0.11 0.99 0.51
C14 0.04 -1.00 0.10
O15 -0.07 0.41 0.95
H16 -0.10 -0.11 -0.16
H17 -0.25 -0.17 0.24
H18 0.34 -0.42 -0.44
H19 -0.40 -0.61 0.30
H20 -0.01 0.22 0.19
H21 0.04 -0.06 0.38
H22 0.01 0.15 -0.26

Work:
O1 0.15
C2 0.00
O3 0.04
C4 0.00
C5 0.01
C6 0.00
F7 0.01
F8 0.05
F9 0.02
C10 0.03
C11 0.02
C12 0.02
C13 0.00
C14 0.01
O15 0.01
H16 0.00
H17 0.00
H18 0.01
H19 0.01
H20 0.00
H21 0.01
H22 0.00

Sum of the work: 0.41 eV. Energy above the relaxed shape: 0.43 eV

O=C(O)[C@@H](NB(O)O)[C@@H]1CO1:

Positions:
O1 2.28 0.00 -1.69
C2 2.01 -0.20 -0.53
O3 2.89 -0.64 0.37
C4 0.62 -0.04 0.05
N5 -0.14 0.83 -0.80
B6 -1.22 1.62 -0.36
O7 -1.93 2.47 -1.18
O8 -1.59 1.55 0.96
C9 -0.02 -1.41 0.15
C10 -0.95 -1.71 1.24
O11 0.38 -2.24 1.24
H12 3.73 -0.77 -0.09
H13 0.70 0.36 1.06
H14 0.21 0.87 -1.74
H15 -1.63 2.48 -2.09
H16 -2.53 2.32 1.20
H17 -0.14 -1.93 -0.80
H18 -1.73 -2.44 1.09
H19 -1.14 -0.94 1.98

Displacements:
O1 0.00 0.00 0.00
C2 0.00 0.00 0.00
O3 0.00 0.00 0.00
C4 0.00 0.00 0.00
N5 0.00 0.00 0.00
B6 0.00 0.00 0.00
O7 0.00 0.00 0.00
O8 0.00 0.00 0.00
C9 0.00 0.00 0.00
C10 0.00 0.00 0.00
O11 0.00 0.00 0.00
H12 0.00 0.00 0.00
H13 0.00 0.00 0.00
H14 0.00 0.00 0.00
H15 0.00 0.00 0.00
H16 -0.21 0.17 0.05
H17 0.00 0.00 0.00
H18 0.00 0.00 0.00
H19 0.00 0.00 0.00

Forces:
O1 -0.01 -0.01 0.03
C2 0.03 0.02 -0.01
O3 -0.02 0.00 -0.01
C4 0.01 -0.02 0.02
N5 0.05 -0.05 0.02
B6 -0.37 0.33 0.02
O7 0.02 0.02 -0.13
O8 -4.28 3.37 1.55
C9 -0.01 -0.02 0.00
C10 0.00 0.00 -0.01
O11 0.00 0.01 0.01
H12 0.00 0.00 0.00
H13 0.00 0.00 0.00
H14 -0.01 0.01 0.00
H15 0.00 0.00 0.02
H16 4.60 -3.68 -1.49
H17 0.00 0.01 0.01
H18 0.00 0.00 0.00
H19 0.00 0.01 0.00

Work:
O1 0.00
C2 0.00
O3 0.00
C4 0.00
N5 0.00
B6 0.00
O7 0.00
O8 0.00
C9 0.00
C10 0.00
O11 0.00
H12 0.00
H13 0.00
H14 0.00
H15 0.00
H16 0.83
H17 0.00
H18 0.00
H19 0.00

Sum of the work: 0.83 eV. Energy above the relaxed shape: 1.19 eV

N#CN1C[C@@H]1c1ccc(N)cc1:

Positions:
N1 -1.92 2.87 -0.46
C2 -2.22 1.97 0.21
N3 -2.66 0.95 0.97
C4 -1.94 0.73 2.25
C5 -1.73 -0.22 1.14
C6 -0.47 -0.33 0.37
C7 -0.28 -1.46 -0.43
C8 0.87 -1.62 -1.19
C9 2.00 -0.66 -1.27
N10 3.04 -0.81 -1.90
C11 1.68 0.49 -0.38
C12 0.53 0.64 0.38
H13 -2.58 0.46 3.07
H14 -1.14 1.42 2.47
H15 -2.31 -1.14 1.18
H16 -1.05 -2.22 -0.47
H17 0.99 -2.51 -1.80
H18 3.51 0.05 -2.14
H19 2.96 -1.42 -2.70
H20 2.44 1.26 -0.36
H21 0.42 1.54 0.97

Displacements:
N1 0.00 0.00 0.00
C2 0.00 0.00 0.00
N3 0.00 0.00 0.00
C4 0.00 0.00 0.00
C5 0.00 0.00 0.00
C6 0.00 0.00 0.00
C7 0.00 0.00 0.00
C8 0.00 0.00 0.00
C9 0.14 -0.02 -0.09
N10 0.00 0.00 0.00
C11 0.00 0.00 0.00
C12 0.00 0.00 0.00
H13 0.00 0.00 0.00
H14 0.00 0.00 0.00
H15 0.00 0.00 0.00
H16 0.00 0.00 0.00
H17 0.00 0.00 0.00
H18 0.00 0.00 0.00
H19 0.00 0.00 0.00
H20 0.00 0.00 0.00
H21 0.00 0.00 0.00

Forces:
N1 0.01 0.05 -0.03
C2 -0.03 -0.06 0.05
N3 -0.04 0.05 -0.02
C4 0.02 0.00 -0.03
C5 0.08 -0.01 -0.01
C6 -0.16 -0.03 0.12
C7 0.48 0.41 -0.05
C8 2.40 0.69 -0.92
C9 -12.27 1.57 8.08
N10 7.01 -0.71 -5.18
C11 1.58 -1.25 -1.63
C12 0.22 -0.46 -0.42
H13 -0.01 0.00 0.03
H14 -0.01 -0.01 0.00
H15 -0.02 0.00 0.00
H16 0.06 -0.03 -0.06
H17 -0.21 -0.22 -0.02
H18 0.45 -0.06 0.01
H19 0.38 -0.22 -0.04
H20 -0.01 0.27 0.16
H21 0.07 0.02 -0.04

Work:
N1 0.00
C2 0.00
N3 0.00
C4 0.00
C5 0.00
C6 0.00
C7 0.00
C8 0.00
C9 1.24
N10 0.00
C11 0.00
C12 0.00
H13 0.00
H14 0.00
H15 0.00
H16 0.00
H17 0.00
H18 0.00
H19 0.00
H20 0.00
H21 0.00

Sum of the work: 1.24 eV. Energy above the relaxed shape: 1.12 eV

CS(=O)(=O)/C=C\C=N:

Positions:
C1 -0.29 -2.54 0.40
S2 -0.56 -0.79 1.08
O3 -1.50 -0.70 1.89
O4 0.56 -0.09 1.70
C5 -0.90 0.25 -0.27
C6 -0.43 1.26 -0.83
C7 1.01 1.76 -0.48
N8 1.45 2.56 -1.29
H9 0.47 -2.30 -0.21
H10 -1.28 -2.59 -0.07
H11 -0.23 -2.84 1.14
H12 -2.19 0.20 -0.67
H13 -0.74 1.91 -1.62
H14 1.58 1.44 0.35
H15 2.68 2.96 -0.81

Displacements:
C1 0.02 -0.24 0.06
S2 -0.02 -0.07 -0.02
O3 0.19 0.11 -0.06
O4 -0.16 0.21 0.08
C5 0.11 -0.03 0.00
C6 -0.14 0.00 0.01
C7 -0.05 0.03 0.02
N8 -0.09 -0.11 -0.08
H9 -0.04 -0.06 0.16
H10 -0.04 0.02 0.07
H11 -0.16 0.14 -0.01
H12 -0.19 0.14 -0.05
H13 0.00 0.10 0.04
H14 0.00 0.19 0.02
H15 0.20 0.05 0.08

Forces:
C1 -5.58 12.75 -19.24
S2 19.26 2.19 -12.24
O3 -20.26 -0.52 14.69
O4 1.52 -1.95 -1.62
C5 -8.41 -3.71 -1.24
C6 6.52 3.92 -0.17
C7 -2.60 -2.59 1.49
N8 5.86 4.71 -1.38
H9 2.53 -0.52 -1.90
H10 0.52 -0.86 -0.11
H11 2.63 -10.53 21.67
H12 3.61 -0.77 1.34
H13 -1.21 -0.03 -0.41
H14 -0.21 -0.72 0.96
H15 -4.18 -1.37 -1.83

Work:
C1 2.16
S2 0.15
O3 2.39
O4 0.39
C5 0.41
C6 0.46
C7 -0.04
N8 0.47
H9 0.19
H10 0.02
H11 1.06
H12 0.43
H13 0.01
H14 0.06
H15 0.53

Sum of the work: 8.68 eV. Energy above the relaxed shape: 8.95 eV